## Proton affinities, computed (isolated molecules, 298.15 K, ±1.9 kJ/mol)

### N#CCOC(F)(F)F

{"ion_formed": "[NH+]#CCOC(F)(F)F", "atom": "N", "proton_affinity_kj_per_mol": 740}
{"ion_formed": "N#CC[OH+]C(F)(F)F", "atom": "O", "proton_affinity_kj_per_mol": 620}

### CCCN=CCC(N)=O

{"ion_formed": "CCC[NH+]=CCC(N)=O", "atom": "N", "proton_affinity_kj_per_mol": 971}

### CO[SiH2]C1CCC1

{"ion_formed": "C[OH+][SiH2]C1CCC1", "atom": "O", "proton_affinity_kj_per_mol": 816}